Conformers, computed (gas phase, atoms numbered as in the SMILES, hydrogens last, from a machine-learned potential, ±0.004 eV)

CC(=O)NCC(=O)/C=C\CC(C)C:

conformer: shape, energy above the lowest (eV)
1: C1-C2-N4-C5 179°; C2-N4-C5-C6 -179°; N4-C5-C6-O7 1°; C5-C6-C8-C9 171°; C8-C9-C10-C11 86°, 0.000
2: C1-C2-N4-C5 180°; C2-N4-C5-C6 -176°; N4-C5-C6-O7 0°; C5-C6-C8-C9 -167°; C8-C9-C10-C11 -88°, 0.000
3: C1-C2-N4-C5 176°; C2-N4-C5-C6 -172°; N4-C5-C6-O7 0°; C5-C6-C8-C9 171°; C8-C9-C10-C11 86°, 0.003
4: C1-C2-N4-C5 180°; C2-N4-C5-C6 -178°; N4-C5-C6-O7 -1°; C5-C6-C8-C9 -170°; C8-C9-C10-C11 -107°, 0.029
5: C1-C2-N4-C5 -176°; C2-N4-C5-C6 171°; N4-C5-C6-O7 0°; C5-C6-C8-C9 -176°; C8-C9-C10-C11 -104°, 0.031

C#C/C=C/C(=O)CC#CC:

1: C3-C4-C5-O6 0°; C4-C5-C7-C8 50°, 0.000
2: C3-C4-C5-O6 179°; C4-C5-C7-C8 -66°, 0.018
3: C3-C4-C5-O6 0°; C4-C5-C7-C8 179°, 0.047
4: C3-C4-C5-O6 180°; C4-C5-C7-C8 180°, 0.070

C#C/C=C\C(=O)CC#CC:

1: C3-C4-C5-O6 -165°; C4-C5-C7-C8 65°, 0.000
2: C3-C4-C5-O6 -165°; C4-C5-C7-C8 66°, 0.001
3: C3-C4-C5-O6 180°; C4-C5-C7-C8 -180°, 0.011
4: C3-C4-C5-O6 1°; C4-C5-C7-C8 50°, 0.021
5: C3-C4-C5-O6 1°; C4-C5-C7-C8 53°, 0.021

C#Cc1ccc2c(n1)C[C@@](C#N)(NN)C2:

1: C9-C10-N13-N14 -179°; C10-N13-N14-H22 -155°, 0.000
2: C9-C10-N13-N14 -174°; C10-N13-N14-H22 35°, 0.035
3: C9-C10-N13-N14 -179°; C10-N13-N14-H22 -157°, 0.048
4: C9-C10-N13-N14 -69°; C10-N13-N14-H22 81°, 0.062
5: C9-C10-N13-N14 -174°; C10-N13-N14-H22 38°, 0.063

C1CC[C@@H]2CCSCCC[C@H]2C1:

1: C5 on C4 equatorial; C10 on C11 equatorial, 0.000
2: differs in other angles, 0.144
3: differs in other angles, 0.190
4: differs in other angles, 0.229
5: differs in other angles, 0.231

N#C[C@@](N)(CO)Cc1cccs1:

1: C2-C3-N4-H13 -74°; C2-C3-C5-O6 -178°; C3-C5-O6-H17 47°; C2-C3-C7-C8 65°; C3-C7-C8-C9 -79°; hydrogen bond O6-H···N4 2.26 Å, 0.000
2: C2-C3-N4-H13 -55°; C2-C3-C5-O6 -62°; C3-C5-O6-H17 73°; C2-C3-C7-C8 64°; C3-C7-C8-C9 -86°, 0.019
3: C2-C3-N4-H13 -72°; C2-C3-C5-O6 180°; C3-C5-O6-H17 49°; C2-C3-C7-C8 -61°; C3-C7-C8-C9 81°; hydrogen bond O6-H···N4 2.30 Å, 0.034
4: C2-C3-N4-H13 52°; C2-C3-C5-O6 -179°; C3-C5-O6-H17 -97°; C2-C3-C7-C8 -69°; C3-C7-C8-C9 74°, 0.097
5: C2-C3-N4-H13 -174°; C2-C3-C5-O6 65°; C3-C5-O6-H17 -74°; C2-C3-C7-C8 -178°; C3-C7-C8-C9 88°, 0.099